**Conformers, computed (isolated molecules, atoms numbered as in the SMILES, hydrogens last, machine-learned potential, ±0.1 kcal/mol)**

**C[C@@]1(CO)CCS[C@H](C=O)[C@@]1(F)S(=O)(=O)c1nc(C(=O)CCl)c[nH]1**

conformer	shape	ΔE (kcal/mol)
1	C1-C2-C3-O4 -33°; C2-C3-O4-H30 -83°; S7-C8-C9-O10 -62°; C8-C11-S13-O14 -169°; C11-S13-C16-N17 108°; C1 on C2 axial; C3 on C2 equatorial; C9 on C8 equatorial; F12 on C11 axial; S13 on C11 equatorial; hydrogen bond O4-H···O14 1.91 Å	0.00
2	C1-C2-C3-O4 174°; C2-C3-O4-H30 140°; S7-C8-C9-O10 166°; C8-C11-S13-O14 -158°; C11-S13-C16-N17 78°; C1 on C2 equatorial; C3 on C2 axial; C9 on C8 axial; F12 on C11 equatorial; S13 on C11 axial	0.24
3	C1-C2-C3-O4 71°; C2-C3-O4-H30 -168°; S7-C8-C9-O10 108°; C8-C11-S13-O14 169°; C11-S13-C16-N17 95°; hydrogen bond N24-H···O10 2.06 Å	0.26
4	C1-C2-C3-O4 55°; C2-C3-O4-H30 -176°; S7-C8-C9-O10 110°; C8-C11-S13-O14 -175°; C11-S13-C16-N17 71°	0.36
5	C1-C2-C3-O4 63°; C2-C3-O4-H30 -175°; S7-C8-C9-O10 -122°; C8-C11-S13-O14 -160°; C11-S13-C16-N17 78°; C1 on C2 equatorial; C3 on C2 axial; C9 on C8 axial; F12 on C11 equatorial; S13 on C11 axial	2.00

**C[C@@]1(CO)CCS[C@H](C=O)[C@]1(F)S(=O)(=O)c1nc(C(=O)CCl)c[nH]1**

conformer	shape	ΔE (kcal/mol)
1	C1-C2-C3-O4 153°; C2-C3-O4-H30 84°; S7-C8-C9-O10 -4°; C8-C11-S13-O14 55°; C11-S13-C16-N17 -81°; C1 on C2 axial; C3 on C2 equatorial; C9 on C8 equatorial; F12 on C11 equatorial; S13 on C11 axial; hydrogen bond O4-H···O15 1.93 Å	0.00
2	C1-C2-C3-O4 178°; C2-C3-O4-H30 96°; S7-C8-C9-O10 127°; C8-C11-S13-O14 58°; C11-S13-C16-N17 90°; hydrogen bond O4-H···O15 1.98 Å	3.81
3	C1-C2-C3-O4 167°; C2-C3-O4-H30 101°; S7-C8-C9-O10 9°; C8-C11-S13-O14 45°; C11-S13-C16-N17 106°; C1 on C2 axial; C3 on C2 equatorial; C9 on C8 equatorial; F12 on C11 equatorial; S13 on C11 axial; hydrogen bond O4-H···O15 1.89 Å; hydrogen bond N24-H···O4 1.93 Å	4.94
4	C1-C2-C3-O4 -45°; C2-C3-O4-H30 -67°; S7-C8-C9-O10 -135°; C8-C11-S13-O14 29°; C11-S13-C16-N17 89°; C1 on C2 equatorial; C3 on C2 axial; C9 on C8 axial; F12 on C11 axial; S13 on C11 equatorial; hydrogen bond O4-H···O15 1.95 Å	4.98
5	C1-C2-C3-O4 58°; C2-C3-O4-H30 -91°; S7-C8-C9-O10 -132°; C8-C11-S13-O14 23°; C11-S13-C16-N17 84°; C1 on C2 equatorial; C3 on C2 axial; C9 on C8 axial; F12 on C11 axial; S13 on C11 equatorial	5.32

**C[C@@]1(CO)c2[nH]cnc2CCO[C@@H]1Br**

conformer	shape	ΔE (kcal/mol)
1	C1-C2-C3-O4 159°; C2-C3-O4-H20 61°; hydrogen bond N6-H···O4 2.12 Å	0.00
2	C1-C2-C3-O4 59°; C2-C3-O4-H20 -68°; hydrogen bond N6-H···O4 2.16 Å	0.93
3	C1-C2-C3-O4 -68°; C2-C3-O4-H20 -87°	2.46
4	C1-C2-C3-O4 175°; C2-C3-O4-H20 55°; hydrogen bond O4-H···O12 2.04 Å	3.11
5	C1-C2-C3-O4 54°; C2-C3-O4-H20 -179°; hydrogen bond N6-H···O4 2.12 Å	3.38

**C[C@@]1(CO)c2[nH]cnc2CCO[C@H]1Br**

conformer	shape	ΔE (kcal/mol)
1	C1-C2-C3-O4 60°; C2-C3-O4-H20 -77°; hydrogen bond N6-H···O4 1.99 Å	0.00
2	C1-C2-C3-O4 61°; C2-C3-O4-H20 -158°; hydrogen bond N6-H···O4 1.97 Å	0.47
3	C1-C2-C3-O4 -178°; C2-C3-O4-H20 84°	0.81
4	C1-C2-C3-O4 180°; C2-C3-O4-H20 -56°	2.56